Computed positions (Å) and forces (meV/Å, ±9), distorted molecules. Atoms in the order of the SMILES, hydrogens last

C=C/C=C(\CC)C(=O)[S@@](C)=O:

Energy above the relaxed shape: 411 meV

atom x y z Fx Fy Fz
C1 1.587 -2.827 1.284 1614 873 720
C2 1.354 -1.482 1.310 -621 -1266 -639
C3 0.135 -0.973 0.640 1984 -686 1314
C4 -0.203 0.307 0.610 5 1975 188
C5 0.619 1.464 1.230 94 -2174 -620
C6 1.616 1.994 0.227 281 533 265
C7 -1.385 0.720 -0.145 -342 2214 321
O8 -1.698 1.911 -0.291 348 -1694 92
S9 -2.653 -0.413 -0.860 144 426 -278
C10 -2.255 0.092 -2.506 -2124 1543 -1934
O11 -2.259 -1.823 -0.887 32 -1194 497
H12 0.923 -3.522 0.794 -126 31 13
H13 2.542 -3.237 1.729 -1357 461 -533
H14 2.069 -0.801 1.772 -296 -208 -128
H15 -0.488 -1.682 0.179 -597 -876 -526
H16 1.140 1.104 2.124 -84 -55 -194
H17 -0.068 2.186 1.556 -817 1202 261
H18 2.180 2.807 0.677 193 70 -12
H19 1.165 2.387 -0.666 -485 159 -295
H20 2.308 1.234 -0.099 272 -355 75
H21 -3.008 -0.406 -3.199 972 362 989
H22 -2.415 1.198 -2.654 320 -1082 353
H23 -1.265 -0.199 -2.786 590 -261 73

C#CCC[C@@](N)(O)[S@](C)=O:

Energy above the relaxed shape: 1027 meV

atom x y z Fx Fy Fz
C1 -0.754 -2.617 1.284 369 -2326 737
C2 -1.222 -1.505 1.225 715 -877 -315
C3 -1.683 -0.154 0.998 -686 -1596 -996
C4 -0.596 0.833 0.770 -1597 2305 -448
C5 -0.035 0.784 -0.626 -114 4829 -636
N6 -1.083 1.050 -1.619 619 -703 -375
O7 0.948 1.965 -0.671 -4 -2367 -977
S8 0.841 -0.645 -1.167 1974 -625 -2294
C9 2.069 -0.767 0.158 -315 -678 -1762
O10 1.627 -0.082 -2.397 -1244 -738 1931
H11 -0.455 -3.696 1.478 -531 2295 -497
H12 -2.237 0.074 1.853 -967 817 1319
H13 -2.390 -0.224 0.154 310 445 231
H14 0.187 0.713 1.481 517 249 629
H15 -1.149 1.881 0.905 1712 -1881 -364
H16 -0.659 0.942 -2.562 -512 335 869
H17 -1.484 1.997 -1.521 715 -799 51
H18 1.521 1.730 -1.475 -996 375 1252
H19 2.816 -1.475 -0.198 -102 127 4
H20 2.447 0.196 0.288 838 1481 230
H21 1.586 -1.116 1.014 -698 -671 1413

COC(=O)/C=C\[C@@H](O)[C@H]1CO1:

Energy above the relaxed shape: 6351 meV

atom x y z Fx Fy Fz
C1 -2.385 2.725 -1.541 -735 -3638 2178
O2 -1.398 2.695 -0.444 -363 -1905 -1617
C3 -0.772 1.354 -0.368 2903 20363 13427
O4 -0.946 0.588 -1.033 -5007 -18585 -15957
C5 0.217 1.472 0.631 -1041 3737 3256
C6 1.009 0.492 0.848 6480 -2848 2691
C7 1.233 -0.803 -0.002 1567 1658 4493
O8 2.689 -1.206 0.236 -3617 6386 -14620
C9 0.167 -1.795 0.581 15312 -3853 -1856
C10 0.553 -3.121 0.271 402 -2375 1630
O11 0.783 -2.627 1.667 -1191 1335 -1815
H12 -2.731 3.687 -1.481 -1174 2158 -101
H13 -3.238 1.924 -1.267 1695 1930 -714
H14 -2.047 2.485 -2.543 633 -75 139
H15 0.168 2.384 1.319 245 -1463 -1240
H16 1.947 0.581 1.690 -2966 -96 -2159
H17 1.248 -0.371 -0.953 -522 -808 -1970
H18 2.725 -1.527 0.967 526 -6156 14028
H19 -0.658 -1.495 0.609 -12427 4266 1019
H20 -0.233 -3.875 0.353 542 -113 -671
H21 1.548 -3.326 -0.180 -1261 82 -143

N#Cc1ccc(N2CCCO2)cc1:

Energy above the relaxed shape: 10426 meV

atom x y z Fx Fy Fz
N1 -1.919 -5.200 0.473 5935 10846 1053
C2 -1.251 -3.918 0.588 -7344 -10439 -582
C3 -0.944 -2.488 0.579 7649 -15121 -11136
C4 -1.410 -1.649 1.260 -8386 11654 13136
C5 -0.914 -0.406 1.487 5493 1358 -4556
C6 0.382 -0.068 0.573 -1611 -1264 863
N7 1.054 1.153 0.542 -2792 1208 3382
C8 0.046 2.326 0.633 5812 606 -5027
C9 -0.179 2.472 -1.164 7827 -4447 5299
C10 1.133 1.670 -1.656 621 8045 3262
O11 1.940 1.330 -0.483 -1152 106 -1046
C12 0.958 -1.043 -0.229 -13167 -6468 6775
C13 0.168 -2.443 -0.269 4701 3838 -1008
H14 -2.194 -1.875 2.072 815 -111 -1674
H15 -1.155 0.340 2.174 -882 586 1015
H16 -0.821 2.079 1.130 -1515 -245 1177
H17 0.712 3.232 0.896 -1748 -1363 107
H18 -0.966 1.965 -1.246 -6518 -3664 -1476
H19 -0.194 3.417 -1.220 -192 6858 -1461
H20 1.721 2.484 -2.166 -255 -1424 50
H21 0.823 0.954 -2.228 -1131 -4651 -3126
H22 1.674 -0.916 -0.740 9666 1698 -6739
H23 0.692 -3.360 -0.871 -1825 2396 1711